House of single atoms of O, O16, calculated

Start (Å):
O (-2.63, 0.01, 0.06); O (-1.44, -0.04, -0.00); O (-0.14, -0.01, -0.03); O (1.16, 0.05, -0.01); O (2.34, -0.05, 0.00); O (2.67, 0.86, 0.01); O (2.66, 2.21, -0.08); O (2.73, 3.46, 0.02); O (1.91, 4.34, 0.01); O (1.06, 5.18, -0.09); O (0.07, 6.06, 0.02); O (-0.78, 5.50, 0.02); O (-1.68, 4.62, 0.02); O (-2.67, 3.80, -0.02); O (-2.67, 2.64, -0.09); O (-2.70, 1.30, 0.06)

Relaxed: 4 O3 and 2 O2
Energy released: 5364 kJ/mol, ±2%

Relaxed positions (Å):
O -4.18 -1.02 0.13
O -2.96 -1.35 0.03
O 0.15 -1.25 0.02
O 1.25 -0.75 0.02
O 4.53 -1.39 0.11
O 4.48 -0.18 0.09
O 4.29 2.78 -0.06
O 4.46 4.03 0.05
O 3.42 4.76 0.01
O 1.21 6.81 -0.16
O 0.21 7.60 -0.09
O -0.94 7.06 -0.06
O -3.13 5.04 -0.07
O -4.25 4.43 -0.09
O -4.21 3.16 -0.16
O -4.45 0.22 0.12

Heated to 2200 K, 1.5 ps at each temperature: 2 O3, 4 O2 and 2 O

Ladder of single atoms of F and Li, Li8F8

Start (Å):
Li (0.06, 1.87, 0.02); Li (-0.05, 3.79, 0.04); Li (0.09, 5.68, 0.08); Li (-0.06, 7.55, 0.03); Li (0.07, 9.34, 0.03); Li (0.03, 11.29, -0.02); F (3.94, -0.07, 0.03); F (3.98, 1.81, 0.04); F (3.94, 3.86, 0.06); F (3.88, 5.66, 0.04); F (4.04, 7.48, 0.02); F (3.98, 9.42, 0.08); F (3.99, 11.31, -0.03); Li (2.00, 2.10, -0.02); F (1.95, 5.90, 0.02); Li (2.01, 9.65, 0.05)

Relaxed: Li8F8
Energy released: 49.8 eV, ±2%

Snake of single atoms of C, C12

Start (Å):
C -0.12 -0.06 0.09
C 0.60 0.89 0.00
C 1.44 1.32 0.09
C 2.21 0.70 0.07
C 2.85 -0.07 -0.01
C 3.31 -1.10 -0.01
C 4.30 -1.40 -0.02
C 5.14 -0.50 0.04
C 5.63 0.31 -0.05
C 6.27 1.24 -0.03
C 7.09 1.17 -0.02
C 7.88 0.53 0.07

Relaxed: C12
Energy released: 1576 kcal/mol, ±2%

Start (Å):
C 0.17 0.02 0.03
C 0.55 1.01 0.08
C 1.43 1.42 0.05
C 2.30 0.77 0.02
C 2.67 -0.23 0.10
C 3.39 -1.10 0.04
C 4.20 -1.43 -0.10
C 5.09 -0.63 -0.06
C 5.54 0.32 0.05
C 6.27 1.11 0.07
C 7.26 1.38 -0.05
C 7.93 0.55 -0.04

Relaxed: C12
Energy released: 4715 kJ/mol, ±2%

Relaxed positions (Å):
C -3.15 0.02 0.22
C -1.85 0.06 0.18
C -0.56 0.10 0.15
C 0.71 0.15 0.11
C 1.99 0.19 0.08
C 3.26 0.23 0.04
C 4.54 0.27 -0.00
C 5.81 0.32 -0.04
C 7.09 0.37 -0.08
C 8.36 0.42 -0.12
C 9.65 0.48 -0.15
C 10.94 0.55 -0.19